Calculated positions (Å) and forces (eV/Å, ±0.009), distorted molecules. Atoms in the order of the SMILES, hydrogens last

# C=C[C@H](Cc1ccccc1)OC/C=C\F

Energy above the relaxed shape: 10.209 eV

atom x y z Fx Fy Fz
C1 -1.998 -0.613 -0.816 -5.455 -6.075 -0.787
C2 -1.533 0.567 -0.837 6.207 -6.394 0.625
C3 -0.101 0.711 -0.847 3.766 -5.303 2.486
C4 0.547 1.348 0.274 -1.829 5.478 4.172
C5 0.206 0.796 1.589 2.908 -5.561 1.643
C6 -0.852 1.035 2.456 -3.284 2.497 0.982
C7 -1.227 0.398 3.712 15.460 -7.126 -8.986
C8 -0.249 -0.697 4.221 -6.596 5.830 -1.710
C9 0.646 -0.985 3.341 2.617 2.064 -6.257
C10 0.981 -0.354 1.965 -5.089 1.997 5.730
O11 0.351 1.376 -1.848 2.588 1.516 -7.669
C12 0.511 0.610 -3.169 -5.338 1.430 -1.141
C13 1.356 -0.543 -3.277 9.155 8.180 0.266
C14 1.325 -1.788 -3.133 5.718 -0.016 -0.556
F15 0.286 -2.364 -3.030 -8.182 -5.542 1.035
H16 -1.479 -1.626 -0.979 -0.248 2.058 0.675
H17 -3.195 -0.804 -0.817 2.819 0.619 0.048
H18 -1.990 1.351 -0.865 -5.566 8.606 -0.081
H19 0.604 -0.361 -0.727 -2.532 1.557 -0.778
H20 -0.005 2.309 0.532 0.332 0.140 -1.415
H21 1.570 1.777 0.204 -0.420 -1.329 -0.458
H22 -1.556 1.960 2.085 1.482 -2.237 1.126
H23 -1.885 0.807 4.080 -12.006 6.533 7.415
H24 -0.639 -1.241 4.994 0.092 -1.427 2.136
H25 1.228 -1.741 3.565 3.113 -3.870 0.878
H26 1.760 -0.708 1.443 2.647 -1.261 -1.767
H27 0.465 1.535 -3.982 0.776 -2.864 2.047
H28 -0.427 -0.070 -3.370 0.027 2.314 0.508
H29 2.652 -0.156 -3.272 -3.623 -1.326 -0.204
H30 2.209 -2.381 -3.171 0.460 -0.488 0.038

# CC(C)CC(=O)/C=C(\O)c1ccc(N)cc1

Energy above the relaxed shape: 4.481 eV

atom x y z Fx Fy Fz
C1 -4.392 -2.882 -0.120 -0.237 -1.592 0.519
C2 -2.862 -2.855 -0.131 -0.289 4.131 -3.005
C3 -2.426 -2.835 -1.679 -0.599 6.439 2.059
C4 -2.467 -1.375 0.630 5.326 -8.272 -1.163
C5 -0.849 -1.442 0.678 -0.899 -2.101 0.304
O6 -0.109 -2.481 0.903 -2.773 1.654 -0.213
C7 -0.245 -0.228 0.392 0.857 1.564 0.297
C8 1.110 -0.130 0.645 0.111 3.887 -2.315
O9 1.881 -1.090 0.911 3.867 1.028 0.932
C10 1.916 1.087 0.398 -2.655 4.793 -0.895
C11 1.168 2.494 0.150 4.945 -4.231 0.786
C12 2.019 3.595 -0.083 -2.546 -0.694 2.048
C13 3.429 3.617 0.101 -0.241 -4.111 -2.182
N14 4.150 4.708 -0.256 -4.623 2.003 -0.586
C15 4.067 2.354 0.103 -3.993 -0.757 1.085
C16 3.279 1.141 0.276 2.099 -0.697 -0.111
H17 -4.901 -2.052 -0.624 0.696 0.097 0.068
H18 -4.801 -2.938 0.899 0.154 0.067 -0.164
H19 -4.751 -3.785 -0.635 0.027 0.123 0.129
H20 -2.236 -3.639 0.181 -0.038 -1.065 1.786
H21 -2.783 -3.562 -2.277 -1.303 -2.679 -1.647
H22 -1.407 -2.609 -1.902 1.106 -0.650 0.472
H23 -2.838 -1.793 -2.084 0.138 -2.089 0.470
H24 -2.811 -1.590 1.562 -1.236 0.392 2.730
H25 -2.702 -0.580 0.106 -1.750 3.773 -2.201
H26 -0.829 0.655 0.093 0.439 -0.679 0.282
H27 1.341 -1.816 0.920 -2.599 -4.504 0.318
H28 0.129 2.284 0.256 -0.687 1.413 -0.270
H29 1.454 4.505 -0.009 0.190 0.839 -0.633
H30 3.574 5.508 0.032 1.146 0.146 -0.399
H31 5.026 4.701 0.067 3.929 0.336 1.476
H32 5.092 2.262 0.083 2.081 -0.097 -0.165
H33 3.832 0.145 0.271 -0.642 1.528 0.191

# C=C(C)/C(CCC(C)=O)=N/O

Energy above the relaxed shape: 0.581 eV

atom x y z Fx Fy Fz
C1 1.785 1.271 1.365 0.006 0.028 0.024
C2 0.510 1.147 1.761 0.018 0.007 0.006
C3 -0.094 2.100 2.751 -0.006 0.001 -0.013
C4 -0.356 0.084 1.222 -0.033 -0.007 -0.039
C5 0.149 -0.939 0.247 0.039 -0.053 0.001
C6 -0.118 -0.497 -1.186 -0.119 0.100 -0.369
C7 0.451 -1.450 -2.214 0.489 -0.622 -1.360
C8 0.099 -1.288 -3.721 -5.600 5.751 5.755
O9 1.203 -2.348 -1.907 0.074 -0.067 0.432
N10 -1.581 0.133 1.614 -0.011 -0.018 0.003
O11 -2.354 -0.877 1.021 0.026 0.023 0.000
H12 2.243 0.602 0.653 0.005 -0.006 -0.009
H13 2.402 2.066 1.761 -0.013 -0.019 -0.014
H14 -0.945 2.621 2.317 0.001 0.001 -0.002
H15 -0.466 1.566 3.624 0.001 -0.004 0.005
H16 0.647 2.830 3.069 0.003 -0.001 0.003
H17 1.212 -1.111 0.389 -0.008 0.000 -0.012
H18 -0.355 -1.884 0.429 -0.004 -0.009 0.006
H19 0.323 0.488 -1.377 -0.006 -0.017 0.005
H20 -1.190 -0.384 -1.359 -0.016 0.009 0.007
H21 0.625 -1.825 -4.311 3.474 -3.534 -3.813
H22 0.119 -0.162 -3.903 0.307 -1.425 -0.260
H23 -1.025 -1.484 -3.747 1.375 -0.135 -0.363
H24 -3.213 -0.730 1.423 -0.004 -0.004 0.006

# O=C(O)C[C@H]1C[C@H]1/C=C\S

Energy above the relaxed shape: 0.890 eV

atom x y z Fx Fy Fz
O1 2.738 0.352 0.266 -0.147 -0.054 -0.002
C2 2.289 -0.437 -0.524 1.207 -0.109 -0.282
O3 3.000 -1.557 -0.900 1.275 1.038 0.835
C4 0.986 -0.315 -1.237 -1.172 -3.466 1.502
C5 0.208 0.872 -0.937 -1.637 0.357 1.873
C6 -1.293 0.838 -0.949 0.062 -2.378 0.906
C7 -0.529 0.981 0.397 -1.149 0.799 -0.577
C8 -0.525 -0.147 1.365 2.150 1.393 -0.945
C9 -1.478 -0.768 1.971 -4.495 -0.071 -0.376
S10 -3.279 -0.426 1.650 0.980 -2.220 1.831
H11 3.924 -1.415 -0.502 -2.007 -0.378 -0.673
H12 0.406 -1.308 -0.904 0.955 2.035 -0.675
H13 1.095 -0.434 -2.275 0.511 -0.275 -1.408
H14 0.634 1.793 -1.153 0.866 1.357 -0.802
H15 -1.764 -0.184 -1.106 0.682 1.416 0.148
H16 -1.895 1.643 -1.282 -0.166 0.684 -0.369
H17 -0.610 2.031 0.805 0.335 -1.399 -0.288
H18 0.424 -0.500 1.682 1.101 -0.089 0.041
H19 -1.362 -1.607 2.609 0.196 -0.391 0.527
H20 -3.143 0.592 0.908 0.451 1.752 -1.265